# Computed reaction enthalpies from bond strengths (isolated molecules, 298.15 K, bond dissociation enthalpies in kJ/mol, machine-learned potential, ±3 kJ/mol)

COC(CSC)(OC)c1ccccc1 + CCl → C + COC(CSC)(OCCl)c1ccccc1
Broken: H-C in COC(CSC)(OC)c1ccccc1 405.0, C-Cl in CCl 349.7
Formed: H-C in C 438.0, C-Cl in COC(CSC)(OCCl)c1ccccc1 338.8
ΔH = 754.7 - 776.8 = -22.1 kJ/mol